Calculated electron affinities of radicals (isolated molecules, 298.15 K, from a machine-learned potential, ±0.02 eV):

radical,anion,electron affinity (eV)
CCC[N]CC(C)C,CCC[N-]CC(C)C,0.866
COCOc1cccc(C[NH])c1,COCOc1cccc(C[NH-])c1,0.993
[O]c1cccc2ccc(Cc3ccccc3)cc12,[O-]c1cccc2ccc(Cc3ccccc3)cc12,2.341